Isomers of C8H17NO3 (calculated, isolated molecules, 298.15 K, from a machine-learned potential, ±0.2 kcal/mol):

isomer: enthalpy above the lowest of these (kcal/mol)
- CCO[C@@H]1CCC[C@H](NO)[C@@H]1O: 0.8
- CCO[C@@H]1CCC[C@@H](NO)[C@H]1O: 1.1
- CCO[C@@H]1CCC[C@@H](NO)[C@@H]1O: 2.7
- CCO[C@@H]1CCC[C@H](NO)[C@H]1O: 0.0